## Computed reaction energies (gas phase, 298.15 K, machine-learned potential, ±1 kcal/mol)

reaction	type	heat of reaction (kcal/mol)	Gibbs energy of reaction (kcal/mol)
COc1ccc(-c2cc(OC)n[nH]2)cc1 + nitric acid, O[N+](=O)[O-] -> COc1ccc(-c2[nH]nc(OC)c2[N+](=O)[O-])cc1 + water, O	nitration of the aromatic ring with nitric acid	-25.2	-23.3